Relaxed molecules: computed positions (Å); atoms in the order of the SMILES, hydrogens last

CS[C@@H]1C(=O)NC(=O)[C@H]1Cc1ccccc1

Positions:
C1 2.662 2.757 0.004
S2 2.958 0.984 -0.132
C3 1.411 0.351 0.533
C4 1.265 0.508 2.040
O5 1.456 1.491 2.708
N6 0.815 -0.708 2.529
C7 0.710 -1.704 1.577
O8 0.277 -2.812 1.777
C9 1.272 -1.153 0.277
C10 0.456 -1.558 -0.953
C11 -0.902 -0.914 -1.006
C12 -1.113 0.224 -1.787
C13 -2.354 0.853 -1.811
C14 -3.403 0.350 -1.051
C15 -3.205 -0.786 -0.274
C16 -1.965 -1.415 -0.251
H17 1.781 3.037 -0.569
H18 3.536 3.247 -0.419
H19 2.544 3.041 1.045
H20 0.578 0.895 0.079
H21 0.565 -0.846 3.495
H22 2.270 -1.595 0.189
H23 0.358 -2.644 -0.940
H24 1.026 -1.287 -1.842
H25 -0.298 0.614 -2.385
H26 -2.500 1.730 -2.426
H27 -4.369 0.835 -1.068
H28 -4.019 -1.190 0.312
H29 -1.818 -2.304 0.349

OC[C@@H](CC(F)F)c1ccccc1

Positions:
O1 -0.853 -2.862 0.081
C2 0.327 -2.250 0.557
C3 0.117 -0.783 0.926
C4 1.406 -0.213 1.519
C5 1.246 1.206 1.988
F6 2.418 1.651 2.519
F7 0.314 1.268 2.981
C8 -0.362 0.008 -0.270
C9 -1.618 0.613 -0.262
C10 -2.071 1.337 -1.362
C11 -1.270 1.462 -2.490
C12 -0.017 0.858 -2.514
C13 0.432 0.136 -1.414
H14 -1.156 -2.365 -0.684
H15 1.136 -2.334 -0.176
H16 0.621 -2.811 1.443
H17 -0.662 -0.746 1.689
H18 2.210 -0.229 0.782
H19 1.727 -0.809 2.375
H20 0.944 1.902 1.208
H21 -2.243 0.518 0.616
H22 -3.047 1.801 -1.335
H23 -1.618 2.024 -3.345
H24 0.611 0.949 -3.389
H25 1.409 -0.328 -1.448

F/C=C\Cc1ccco1

Positions:
F1 0.153 -2.917 -1.908
C2 -0.965 -2.439 -1.330
C3 -0.918 -1.614 -0.296
C4 0.347 -1.114 0.338
C5 0.392 0.371 0.409
C6 1.182 1.312 -0.164
C7 0.704 2.582 0.300
C8 -0.341 2.311 1.115
O9 -0.549 0.966 1.197
H10 -1.861 -2.806 -1.803
H11 -1.863 -1.278 0.105
H12 0.430 -1.519 1.350
H13 1.211 -1.461 -0.224
H14 2.003 1.123 -0.834
H15 1.086 3.556 0.057
H16 -1.010 2.924 1.689

CS(=O)(=O)/C=C(\O)CCN

Positions:
C1 -2.390 -2.222 -0.988
S2 -0.784 -1.592 -1.358
O3 -0.762 -1.270 -2.751
O4 0.173 -2.551 -0.838
C5 -0.640 -0.153 -0.417
C6 0.172 -0.043 0.660
O7 0.959 -1.005 1.139
C8 0.312 1.239 1.414
C9 1.642 1.921 1.101
N10 1.647 2.381 -0.284
H11 -2.444 -2.458 0.070
H12 -2.511 -3.120 -1.593
H13 -3.130 -1.477 -1.268
H14 -1.206 0.696 -0.764
H15 0.879 -1.785 0.552
H16 -0.503 1.911 1.153
H17 0.262 1.008 2.478
H18 1.738 2.795 1.745
H19 2.457 1.235 1.347
H20 1.634 1.593 -0.919
H21 2.495 2.896 -0.480

NC(=O)c1cnco1

Positions:
N1 1.039 1.748 0.767
C2 1.223 0.727 -0.104
O3 2.229 0.566 -0.765
C4 0.095 -0.216 -0.206
C5 -0.092 -1.336 -0.942
N6 -1.348 -1.857 -0.664
C7 -1.841 -1.042 0.205
O8 -1.035 -0.012 0.544
H9 1.767 2.433 0.851
H10 0.181 1.861 1.271
H11 0.586 -1.791 -1.639
H12 -2.803 -1.083 0.684

C#C[C@H]1CC[C@@H]([N+](=O)[O-])CC1

Positions:
C1 -0.598 3.366 -1.649
C2 -0.174 2.420 -1.034
C3 0.318 1.259 -0.296
C4 -0.656 0.860 0.818
C5 -0.114 -0.322 1.613
C6 0.297 -1.520 0.760
N7 -0.918 -2.299 0.341
O8 -1.743 -1.743 -0.372
O9 -1.010 -3.449 0.742
C10 1.117 -1.121 -0.464
C11 0.561 0.071 -1.233
H12 -0.969 4.201 -2.191
H13 1.273 1.533 0.166
H14 -1.619 0.612 0.371
H15 -0.813 1.704 1.490
H16 0.789 -0.011 2.143
H17 -0.829 -0.642 2.372
H18 0.847 -2.236 1.362
H19 1.239 -1.985 -1.118
H20 2.111 -0.869 -0.086
H21 -0.378 -0.190 -1.720
H22 1.267 0.358 -2.013